# Geometry and vibrations (computed, gas phase, Å, at the energy minimum)

## CCCC(=O)C[C@H](O)Cl, C6H11ClO2

20
CCCC(=O)C[C@H](O)Cl C6H11ClO2
C 0.729 -2.729 0.166
C 0.881 -1.610 1.186
C -0.184 -0.538 1.030
C -0.011 0.331 -0.186
O 0.999 0.313 -0.863
C -1.158 1.260 -0.538
C -0.671 2.636 -0.959
O 0.164 2.623 -2.042
Cl 0.138 3.389 0.506
H -0.234 -3.228 0.278
H 0.796 -2.341 -0.849
H 1.509 -3.479 0.287
H 0.820 -2.018 2.195
H 1.862 -1.147 1.085
H -0.189 0.155 1.878
H -1.189 -0.970 0.998
H -1.692 0.816 -1.383
H -1.851 1.349 0.296
H -1.496 3.306 -1.170
H 0.777 1.881 -1.914

Harmonic vibrations (cm^-1): 24, 55, 105, 119, 163, 234, 282, 307, 337, 377, 417, 476, 534, 621, 681, 699, 783, 821, 886, 911, 934, 997, 1067, 1079, 1089, 1137, 1169, 1223, 1262, 1281, 1301, 1316, 1374, 1389, 1417, 1422, 1449, 1460, 1492, 1499, 1508, 1517, 1754, 3017, 3038, 3043, 3051, 3060, 3096, 3117, 3122, 3128, 3142, 3645
Zero-point energy: 439.2 kJ/mol
Entropy at 298.15 K (vibrations below 60 cm^-1 counted as 60): 421.0 J/(mol K)
Rotational constants (GHz): 2.701, 0.694, 0.632

## CO[C@H]1CCN[C@](N(C)C)(S(C)(=O)=O)C1, C9H20N2O3S

35
CO[C@H]1CCN[C@](N(C)C)(S(C)(=O)=O)C1 C9H20N2O3S
C 1.125 1.173 3.361
O 1.370 1.789 2.117
C 0.439 1.414 1.118
C 0.491 2.474 0.029
C -0.103 1.936 -1.281
N -0.956 0.785 -0.976
C -0.184 -0.369 -0.587
N 0.549 -0.987 -1.676
C -0.173 -1.292 -2.905
C 1.455 -2.085 -1.351
S -1.454 -1.541 0.071
C -2.215 -0.755 1.465
O -0.778 -2.717 0.550
O -2.461 -1.669 -0.950
C 0.787 0.046 0.535
H 1.236 0.086 3.313
H 0.119 1.408 3.723
H 1.856 1.566 4.062
H -0.562 1.393 1.559
H 1.535 2.753 -0.112
H -0.042 3.361 0.370
H -0.720 2.689 -1.764
H 0.694 1.659 -1.977
H -1.587 0.556 -1.730
H 0.570 -1.462 -3.684
H -0.808 -2.179 -2.827
H -0.788 -0.453 -3.219
H 2.200 -2.153 -2.144
H 1.971 -1.901 -0.414
H 0.938 -3.044 -1.268
H -2.999 -1.446 1.771
H -1.487 -0.638 2.262
H -2.634 0.195 1.151
H 0.830 -0.721 1.307
H 1.784 0.130 0.101

Harmonic vibrations (cm^-1): 48, 58, 71, 100, 108, 153, 168, 178, 206, 223, 229, 235, 242, 256, 278, 305, 329, 352, 375, 385, 407, 443, 462, 486, 512, 545, 564, 614, 698, 749, 785, 824, 860, 912, 937, 959, 969, 982, 995, 1020, 1076, 1081, 1114, 1128, 1130, 1152, 1162, 1178, 1183, 1185, 1191, 1211, 1232, 1268, 1298, 1308, 1314, 1326, 1336, 1339, 1351, 1385, 1406, 1407, 1453, 1456, 1469, 1472, 1480, 1480, 1494, 1498, 1502, 1504, 1507, 1512, 1517, 1523, 1531, 2996, 3015, 3017, 3022, 3032, 3052, 3060, 3061, 3062, 3084, 3090, 3101, 3112, 3118, 3134, 3140, 3155, 3163, 3188, 3568
Zero-point energy: 797.6 kJ/mol
Entropy at 298.15 K (vibrations below 60 cm^-1 counted as 60): 538.4 J/(mol K)
Rotational constants (GHz): 0.753, 0.455, 0.391